Computed reaction enthalpies from bond strengths (isolated molecules, 298.15 K, bond dissociation enthalpies in kJ/mol, machine-learned potential, ±2 kJ/mol)

O=C(O)C1OC1C(F)F + hydrogen peroxide (OO) -> OC(F)F + O=C(O)C1OC1O; broken C-C in O=C(O)C1OC1C(F)F 409, O-O in hydrogen peroxide (OO) 210; formed C-O in OC(F)F 468, C-O in O=C(O)C1OC1O 457; ΔH 619 - 925 = -306 kJ/mol

O=C(O)CC1OC1Br + ammonia (N) -> NC1OC1CC(=O)O + hydrogen bromide (Br); broken C-Br in O=C(O)CC1OC1Br 311, N-H in ammonia (N) 449; formed C-N in NC1OC1CC(=O)O 408, Br-H in hydrogen bromide (Br) 365; ΔH 760 - 773 = -13 kJ/mol

O=C(O)CC1OC1Cl + hydrogen ([H][H]) -> CC1OC1Cl + formic acid (O=CO); broken C-C in O=C(O)CC1OC1Cl 374, H-H in hydrogen ([H][H]) 435; formed C-H in CC1OC1Cl 417, C-H in formic acid (O=CO) 412; ΔH 809 - 829 = -20 kJ/mol

O=CC1OC1OC(F)(F)F + water (O) -> O=C(O)C1OC1OC(F)(F)F + hydrogen ([H][H]); broken C-H in O=CC1OC1OC(F)(F)F 384, O-H in water (O) 496; formed C-O in O=C(O)C1OC1OC(F)(F)F 461, H-H in hydrogen ([H][H]) 435; ΔH 880 - 896 = -16 kJ/mol